Conformers, calculated (isolated molecules, atoms numbered as in the SMILES, hydrogens last, ±0.004 eV)

CC(=O)NC[C@H](C=O)[C@H]1CO1

| conformer | shape | relative energy (eV) |
| --- | --- | --- |
| 1 | C1-C2-N4-C5 -175°; C2-N4-C5-C6 92°; N4-C5-C6-C7 62°; C5-C6-C7-O8 2°; C5-C6-C9-C10 96° | 0.000 |
| 2 | C1-C2-N4-C5 177°; C2-N4-C5-C6 -80°; N4-C5-C6-C7 -65°; C5-C6-C7-O8 -4°; C5-C6-C9-C10 86° | 0.034 |
| 3 | C1-C2-N4-C5 180°; C2-N4-C5-C6 -86°; N4-C5-C6-C7 65°; C5-C6-C7-O8 -123°; C5-C6-C9-C10 -130° | 0.042 |
| 4 | C1-C2-N4-C5 174°; C2-N4-C5-C6 -78°; N4-C5-C6-C7 -67°; C5-C6-C7-O8 4°; C5-C6-C9-C10 -37° | 0.059 |
| 5 | C1-C2-N4-C5 -170°; C2-N4-C5-C6 77°; N4-C5-C6-C7 -166°; C5-C6-C7-O8 -119°; C5-C6-C9-C10 -138° | 0.063 |

CC(=O)NC[C@H](C=O)[C@@H]1CO1

| conformer | shape | relative energy (eV) |
| --- | --- | --- |
| 1 | C1-C2-N4-C5 180°; C2-N4-C5-C6 96°; N4-C5-C6-C7 61°; C5-C6-C7-O8 2°; C5-C6-C9-C10 -96° | 0.000 |
| 2 | C1-C2-N4-C5 173°; C2-N4-C5-C6 -76°; N4-C5-C6-C7 -67°; C5-C6-C7-O8 1°; C5-C6-C9-C10 -94° | 0.008 |
| 3 | C1-C2-N4-C5 -171°; C2-N4-C5-C6 80°; N4-C5-C6-C7 -163°; C5-C6-C7-O8 -120°; C5-C6-C9-C10 50° | 0.060 |
| 4 | C1-C2-N4-C5 -177°; C2-N4-C5-C6 -90°; N4-C5-C6-C7 -170°; C5-C6-C7-O8 8°; C5-C6-C9-C10 -99° | 0.085 |

NC(=O)c1cncc([N+](=O)[O-])c1

| conformer | shape | relative energy (eV) |
| --- | --- | --- |
| 1 | H13-N1-C2-O3 7°; N1-C2-C4-C5 -21°; C7-C8-N9-O10 -2° | 0.000 |
| 2 | H13-N1-C2-O3 -8°; N1-C2-C4-C5 -162°; C7-C8-N9-O10 179° | 0.002 |

CS[C@H](CS)C(=O)NCCc1ccccc1

| conformer | shape | relative energy (eV) |
| --- | --- | --- |
| 1 | C1-S2-C3-C4 -166°; S2-C3-C4-S5 -53°; C3-C4-S5-H23 -77°; S2-C3-C6-O7 -144°; C3-C6-N8-C9 178° | 0.000 |
| 2 | C1-S2-C3-C4 180°; S2-C3-C4-S5 173°; C3-C4-S5-H23 65°; S2-C3-C6-O7 -133°; C3-C6-N8-C9 178° | 0.035 |
| 3 | C1-S2-C3-C4 -169°; S2-C3-C4-S5 69°; C3-C4-S5-H23 73°; S2-C3-C6-O7 -160°; C3-C6-N8-C9 172° | 0.076 |
| 4 | C1-S2-C3-C4 -175°; S2-C3-C4-S5 165°; C3-C4-S5-H23 43°; S2-C3-C6-O7 -151°; C3-C6-N8-C9 173° | 0.079 |
| 5 | C1-S2-C3-C4 85°; S2-C3-C4-S5 171°; C3-C4-S5-H23 72°; S2-C3-C6-O7 102°; C3-C6-N8-C9 3° | 0.088 |

CC(=O)Oc1cccc(NC(=O)CBr)c1

| conformer | shape | relative energy (eV) |
| --- | --- | --- |
| 1 | C1-C2-O4-C5 -180°; C2-O4-C5-C6 64°; C8-C9-N10-C11 -180°; C9-N10-C11-O12 0°; N10-C11-C13-Br14 3° | 0.000 |
| 2 | C1-C2-O4-C5 -178°; C2-O4-C5-C6 -104°; C8-C9-N10-C11 -175°; C9-N10-C11-O12 0°; N10-C11-C13-Br14 -3° | 0.004 |
| 3 | C1-C2-O4-C5 -179°; C2-O4-C5-C6 131°; C8-C9-N10-C11 4°; C9-N10-C11-O12 0°; N10-C11-C13-Br14 -1° | 0.006 |

CC(=O)/C=C\[C@H](S)C=O

| conformer | shape | relative energy (eV) |
| --- | --- | --- |
| 1 | C1-C2-C4-C5 -170°; C4-C5-C6-S7 -87°; C5-C6-S7-H16 83°; C5-C6-C8-O9 3° | 0.000 |
| 2 | C1-C2-C4-C5 162°; C4-C5-C6-S7 -147°; C5-C6-S7-H16 -112°; C5-C6-C8-O9 117° | 0.020 |
| 3 | C1-C2-C4-C5 176°; C4-C5-C6-S7 -169°; C5-C6-S7-H16 -68°; C5-C6-C8-O9 26° | 0.023 |
| 4 | C1-C2-C4-C5 169°; C4-C5-C6-S7 84°; C5-C6-S7-H16 -69°; C5-C6-C8-O9 -41° | 0.044 |